**Reaction enthalpies from bond strengths, calculated (isolated molecules, 298.15 K, bond dissociation enthalpies in kJ/mol, ±3 kJ/mol)**

O=C1C=CC=CC1Oc1ccccc1 + N -> Nc1ccccc1 + O=C1C=CC=CC1O; broken C-O in O=C1C=CC=CC1Oc1ccccc1 424, N-H in N 449; formed C-N in Nc1ccccc1 435, O-H in O=C1C=CC=CC1O 461; ΔH 873 - 896 = -23 kJ/mol